# Geometry and vibrations (computed, gas phase, Å, at the energy minimum)

## CC(=O)O[C@@H]1CC[C@H](c2ccc(F)cc2)C1=O, C13H13FO3

Vibrational wavenumbers, cm⁻¹: 35, 45, 46, 67, 88, 118, 134, 166, 179, 217, 262, 290, 348, 366, 395, 424, 431, 472, 530, 551, 592, 596, 623, 646, 655, 692, 731, 777, 804, 830, 851, 861, 879, 928, 944, 957, 984, 992, 1010, 1036, 1048, 1071, 1074, 1090, 1113, 1146, 1181, 1193, 1217, 1235, 1265, 1274, 1285, 1300, 1312, 1327, 1339, 1348, 1380, 1393, 1418, 1452, 1480, 1487, 1488, 1506, 1556, 1645, 1661, 1787, 1815, 2997, 3064, 3068, 3082, 3098, 3121, 3140, 3145, 3177, 3184, 3193, 3215, 3216
Zero-point energy: 623 kJ/mol
Entropy at 298.15 K (vibrations below 60 cm^-1 counted as 60): 521.7 J/(mol K)
Rotational constants (GHz): 1.044, 0.257, 0.231

30
C13H13FO3
O 1.303 -0.550 -1.531
C 0.552 2.489 0.235
C 4.019 0.136 1.655
F -3.808 -3.966 -0.262
H 3.897 -0.554 2.482
C -2.638 -0.783 -1.490
C -0.698 0.669 -0.816
H -1.034 1.229 -1.699
H -2.905 -0.044 -2.235
H -4.289 -2.097 -1.975
O 1.621 0.013 1.449
C -3.061 -2.856 -0.402
C -1.188 -1.542 0.268
H 4.509 1.047 1.990
C -1.956 -2.689 0.415
C 1.555 1.673 -0.589
H -0.649 1.030 1.303
C -1.523 -0.575 -0.684
H 1.885 2.213 -1.475
H 4.639 -0.311 0.881
C 2.678 0.463 1.078
C 0.788 0.423 -1.051
H 0.316 3.408 -0.301
O 2.782 1.341 0.067
H -1.618 2.214 0.424
H -1.709 -3.446 1.143
H -0.316 -1.399 0.891
C -0.709 1.618 0.391
H 0.978 2.772 1.195
C -3.421 -1.926 -1.356

## CC(=O)O[C@@H]1CC[C@@H](c2ccc(N)cc2)C1=O, C13H15NO3

Vibrational wavenumbers, cm⁻¹: 23, 33, 46, 60, 94, 101, 131, 166, 191, 237, 260, 270, 290, 346, 369, 372, 413, 415, 496, 503, 539, 552, 575, 613, 647, 651, 678, 722, 736, 783, 822, 826, 838, 862, 882, 908, 936, 950, 967, 986, 1002, 1032, 1034, 1073, 1087, 1094, 1136, 1144, 1164, 1180, 1196, 1201, 1225, 1276, 1292, 1301, 1306, 1321, 1335, 1337, 1355, 1375, 1391, 1415, 1472, 1480, 1487, 1498, 1509, 1562, 1634, 1658, 1676, 1794, 1815, 3030, 3046, 3064, 3067, 3080, 3118, 3136, 3142, 3159, 3167, 3179, 3183, 3184, 3564, 3665
Zero-point energy: 687 kJ/mol
Entropy at 298.15 K (vibrations below 60 cm^-1 counted as 60): 532.0 J/(mol K)
Rotational constants (GHz): 1.368, 0.215, 0.210

32
C13H15NO3
C -0.940 0.275 1.063
C 0.565 1.240 -2.296
C -2.818 -0.352 3.071
O 0.972 -1.649 -0.208
H 4.344 -2.032 -2.665
C -2.967 -0.849 1.774
H -4.289 -1.474 3.902
C 3.194 -0.362 -2.048
C -1.722 0.463 3.351
H -2.173 -0.953 -0.201
C 0.856 -0.251 -2.187
H 0.905 1.137 0.442
H -3.428 -0.569 4.992
H -1.444 1.088 -1.490
C 0.054 0.614 -0.006
H 0.050 1.392 2.599
N -3.780 -0.618 4.050
H 1.471 1.806 -2.085
C -0.799 0.765 2.358
C -2.040 -0.540 0.791
H -3.813 -1.484 1.540
C -0.464 1.459 -1.181
C 4.421 -0.947 -2.674
H 0.196 1.519 -3.280
C 0.686 -0.589 -0.698
O 3.166 0.329 -1.061
H 0.095 -0.821 -2.723
H 5.295 -0.629 -2.118
H -0.580 2.507 -0.913
O 2.088 -0.708 -2.737
H 4.494 -0.627 -3.711
H -1.592 0.859 4.350

## CC(=O)O[C@@H]1CC[C@H](c2ccncc2)C1=O, C12H13NO3

Vibrational wavenumbers, cm⁻¹: 35, 48, 55, 82, 90, 125, 138, 169, 205, 260, 283, 300, 357, 385, 399, 468, 533, 583, 595, 616, 633, 659, 677, 701, 756, 777, 829, 854, 879, 892, 931, 948, 979, 988, 1006, 1009, 1012, 1049, 1072, 1074, 1090, 1095, 1110, 1146, 1195, 1218, 1237, 1244, 1263, 1274, 1284, 1313, 1321, 1348, 1359, 1390, 1393, 1417, 1448, 1480, 1487, 1488, 1506, 1534, 1610, 1650, 1787, 1817, 3003, 3066, 3068, 3084, 3098, 3123, 3142, 3146, 3168, 3174, 3184, 3187, 3200
Zero-point energy: 614 kJ/mol
Entropy at 298.15 K (vibrations below 60 cm^-1 counted as 60): 502.9 J/(mol K)
Rotational constants (GHz): 1.143, 0.336, 0.301

29
C12H13NO3
H 1.811 2.859 3.086
H -1.716 0.073 2.475
H -2.502 1.810 0.319
H 0.196 3.577 3.347
C 0.240 -1.248 -1.433
H 0.990 -3.226 -4.074
H -0.957 -2.172 -2.968
C -1.610 1.309 0.691
H -1.819 -0.737 -1.295
H -1.691 -2.063 0.717
H -0.201 -1.263 1.217
C -1.953 0.003 1.416
O 0.815 0.979 1.642
H 1.770 -0.493 -0.114
H -3.023 -0.183 1.331
C 0.037 -2.025 -2.567
C -1.156 -1.117 0.719
C 1.131 -2.616 -3.190
C 2.573 -1.728 -1.676
C 1.550 -1.097 -0.983
C 0.891 3.183 2.612
C -0.902 -0.607 -0.707
O -0.116 1.661 -1.191
C -0.756 0.899 -0.519
C 0.278 2.034 1.877
H 3.598 -1.622 -1.344
H 1.108 3.974 1.896
O -0.974 2.318 1.480
N 2.388 -2.483 -2.764

## CC(=O)O[C@@H]1CCCC1=O, C7H10O3

Vibrational wavenumbers, cm⁻¹: 47, 75, 100, 133, 156, 239, 289, 345, 411, 484, 542, 552, 608, 620, 724, 733, 840, 873, 926, 931, 958, 1020, 1024, 1063, 1074, 1138, 1181, 1189, 1201, 1246, 1277, 1312, 1323, 1339, 1350, 1390, 1415, 1457, 1480, 1487, 1499, 1513, 1794, 1818, 3050, 3060, 3068, 3068, 3081, 3120, 3134, 3138, 3144, 3185
Zero-point energy: 432 kJ/mol
Entropy at 298.15 K (vibrations below 60 cm^-1 counted as 60): 408.3 J/(mol K)
Rotational constants (GHz): 2.452, 1.044, 0.917

20
C7H10O3
H 1.305 -0.265 2.900
O -1.371 -1.085 -0.397
H -2.088 -1.938 -2.706
C -1.223 -1.291 -2.793
C -0.290 0.937 1.984
O -1.361 1.941 0.033
H 2.377 -0.499 0.461
C -0.834 -0.794 -1.436
H -1.012 0.155 2.228
H 1.849 1.220 2.132
C 1.332 -0.329 0.710
O 0.223 0.039 -1.512
H 0.813 -1.286 0.725
H -0.390 -1.834 -3.236
H 1.323 1.411 -0.567
C 1.140 0.393 2.052
H -1.447 -0.443 -3.437
C 0.645 0.607 -0.275
C -0.497 1.261 0.520
H -0.492 1.799 2.613

## CC(C)(C)[C@@H]1CC[C@@H](C(=O)O)C1=O, C10H16O3

Vibrational wavenumbers, cm⁻¹: 32, 68, 93, 142, 150, 227, 244, 253, 262, 274, 292, 325, 334, 375, 403, 418, 441, 490, 529, 580, 616, 685, 736, 767, 789, 818, 899, 908, 937, 951, 954, 964, 986, 1006, 1027, 1050, 1070, 1125, 1152, 1172, 1182, 1232, 1237, 1260, 1278, 1289, 1303, 1316, 1318, 1349, 1366, 1403, 1405, 1431, 1441, 1487, 1493, 1498, 1502, 1511, 1516, 1517, 1529, 1763, 1838, 2984, 3009, 3027, 3030, 3034, 3048, 3068, 3098, 3103, 3106, 3112, 3116, 3124, 3139, 3141, 3537
Zero-point energy: 656 kJ/mol
Entropy at 298.15 K (vibrations below 60 cm^-1 counted as 60): 468.8 J/(mol K)
Rotational constants (GHz): 1.617, 0.498, 0.423

29
C10H16O3
O 0.126 3.730 2.468
H -1.529 0.313 -0.295
C -1.275 -2.275 -0.089
C -0.452 0.093 -0.272
C 1.156 -1.851 -0.471
H 0.097 0.885 3.406
C 0.265 1.208 -1.047
H -0.239 1.451 -1.979
C -0.259 -1.355 -0.767
C 0.609 1.729 1.262
C 0.306 2.390 -0.076
C -0.501 -1.391 -2.276
H -0.667 2.880 -0.021
H 1.282 0.895 -1.293
C -0.047 0.359 1.168
H 1.282 -2.859 -0.865
O -0.207 -0.376 2.123
H -1.488 -0.998 -2.524
H -1.149 -2.279 0.991
H 1.347 -1.888 0.602
H 1.038 3.146 -0.345
O 0.113 1.835 3.627
H 0.244 -0.810 -2.820
H 1.684 1.519 1.341
H 1.912 -1.219 -0.940
H -1.154 -3.295 -0.457
H -2.293 -1.955 -0.316
C 0.248 2.538 2.497
H -0.450 -2.420 -2.633

## CC(C)(C)[C@@H]1CC[C@H](C(F)(F)F)C1=O, C10H15F3O

Vibrational wavenumbers, cm⁻¹: 37, 50, 71, 134, 157, 197, 233, 234, 262, 270, 281, 302, 318, 346, 369, 373, 407, 459, 514, 526, 548, 589, 628, 639, 690, 776, 819, 860, 895, 946, 951, 953, 961, 965, 1000, 1042, 1048, 1080, 1091, 1116, 1148, 1189, 1205, 1225, 1233, 1267, 1270, 1284, 1295, 1317, 1319, 1351, 1365, 1386, 1402, 1405, 1431, 1486, 1492, 1498, 1501, 1510, 1516, 1518, 1529, 1798, 2980, 3024, 3028, 3036, 3065, 3071, 3095, 3100, 3106, 3107, 3111, 3121, 3122, 3131, 3143
Zero-point energy: 630 kJ/mol
Entropy at 298.15 K (vibrations below 60 cm^-1 counted as 60): 485.5 J/(mol K)
Rotational constants (GHz): 1.274, 0.466, 0.431

29
C10H15F3O
C -0.388 0.495 -0.359
F -1.354 -1.145 3.809
F 0.295 -1.418 2.449
H -2.739 -0.519 1.690
C 1.617 1.353 -1.570
H 2.040 -0.741 0.196
C 1.608 -1.008 -0.769
H -0.484 -1.192 -2.559
C -1.661 -0.396 1.600
H 1.033 -1.925 -0.646
H -1.968 1.726 1.628
H 2.432 -1.217 -1.452
C 0.745 0.119 -1.335
H 2.129 1.665 -0.660
H -1.095 1.138 -0.903
C 0.014 1.229 0.924
C 0.152 -0.318 -2.675
C -1.241 -0.668 0.142
H -0.443 0.486 -3.112
F -1.464 -2.650 2.276
O -1.581 -1.642 -0.477
H 0.954 -0.559 -3.374
H 0.914 0.781 1.347
H -0.909 1.183 2.921
H 1.018 2.192 -1.931
H 0.218 2.283 0.751
C -1.170 1.026 1.877
H 2.374 1.132 -2.322
C -1.046 -1.413 2.532